Distorted molecules: calculated positions (Å) and forces (eV/Å, ±0.009); atoms in the order of the SMILES, hydrogens last

# CC(C)CSSCC=O

Energy above the relaxed shape: 0.323 eV

21
positions, forces
C -2.333 0.490 1.181 -1.351 1.145 0.170
C -1.078 0.189 0.405 0.088 0.319 -0.517
C -0.955 1.092 -0.848 3.490 0.000 2.641
C -1.092 -1.281 0.056 -0.133 -0.081 -1.275
S 0.405 -1.897 -0.804 -0.781 -0.056 -0.428
S 1.821 -1.743 0.584 0.509 -0.152 0.543
C 2.566 -0.111 0.291 0.184 -0.365 0.508
C 3.011 -0.013 -1.122 1.092 -0.196 -1.782
O 2.701 0.863 -1.907 -0.131 -0.374 0.836
H -2.418 -0.118 2.087 -0.073 -0.035 -0.237
H -2.380 1.557 1.516 0.216 -0.774 -0.285
H -3.255 0.358 0.546 0.880 -0.122 0.604
H -0.221 0.352 1.050 0.203 0.150 0.220
H -0.914 2.137 -0.536 -0.062 -0.049 -0.023
H -1.759 0.953 -1.438 -2.574 -0.492 -2.254
H 0.010 0.871 -1.360 -0.866 0.162 0.062
H -1.912 -1.472 -0.668 0.406 -0.022 0.282
H -1.253 -1.918 0.905 -0.053 -0.198 0.497
H 1.874 0.670 0.548 -0.144 0.396 0.039
H 3.424 -0.114 0.984 -0.194 0.132 -0.338
H 3.703 -0.838 -1.512 -0.705 0.613 0.736

# C[Si](C)(C)/C(C[N+](=O)[O-])=N\O

Energy above the relaxed shape: 1.797 eV

23
positions, forces
C 2.017 -0.903 -0.878 2.390 1.552 -2.865
Si 0.554 0.150 -0.516 -1.043 0.196 -1.865
C -0.380 0.497 -2.148 -3.122 -0.562 4.115
C 0.975 1.757 0.294 4.123 -0.391 -1.146
C -0.571 -0.773 0.674 0.005 -1.983 -0.308
C -0.933 -0.263 2.005 -1.241 -1.148 1.150
N -1.825 0.996 1.824 4.283 -3.984 5.496
O -1.922 1.555 2.889 -1.310 1.818 0.588
O -2.169 1.244 0.765 -2.691 2.242 -5.215
N -1.002 -1.989 0.514 0.782 0.874 -1.721
O -0.620 -2.499 -0.867 -2.074 -1.226 2.391
H 1.858 -1.862 -1.393 -0.189 0.486 0.295
H 2.819 -0.262 -1.596 -2.326 -1.451 1.476
H 2.661 -1.038 -0.058 0.604 -0.523 1.420
H -0.750 -0.401 -2.578 0.106 -0.764 -0.646
H 0.223 1.059 -2.726 1.824 1.808 -2.322
H -1.337 1.074 -1.863 1.510 -0.537 -0.480
H 1.808 2.320 -0.388 -2.091 -1.184 1.563
H 1.525 1.476 1.223 -0.440 0.601 -0.345
H 0.158 2.380 0.473 -1.127 1.078 0.342
H -0.066 0.033 2.610 -0.443 0.124 -0.176
H -1.553 -1.059 2.590 0.991 1.588 -0.985
H -1.234 -3.297 -0.774 1.477 1.387 -0.761